**Computed bonds broken and formed (gas phase, 298.15 K, bond dissociation enthalpies in kcal/mol, ±0.6 kcal/mol)**

CC(C)(C)C1CCN(C=O)C(=O)C1 + Br (hydrogen bromide) → CBr (bromomethane) + CC(C)C1CCN(C=O)C(=O)C1
Broken: C-C in CC(C)(C)C1CCN(C=O)C(=O)C1 86.3, Br-H in Br (hydrogen bromide) 87.2
Formed: C-Br in CBr (bromomethane) 70.2, C-H in CC(C)C1CCN(C=O)C(=O)C1 96.9
ΔH = 173.5 - 167.1 = 6.4 kcal/mol